Geometry (computed, isolated molecules, Å, at the energy minimum)

16
C6H9Br
H 1.8050 1.8590 0.2831
H 2.4921 0.2921 0.7106
H -0.9878 0.2404 2.4574
H 0.9980 -0.8135 -0.9768
H 0.7043 0.8840 2.1002
H -1.1380 -1.0490 -1.9855
C -1.5708 -0.6649 0.0763
C -0.3229 -0.0113 0.4735
H -2.3272 -0.7810 0.8428
C -0.1897 0.3955 1.7447
C -1.8216 -1.1145 -1.1549
H 0.3204 0.7349 -1.4031
Br -3.4496 -1.9442 -1.6028
C 2.0142 0.8568 -0.0888
H 2.7267 0.9460 -0.9067
C 0.7469 0.1698 -0.5697
SMILES: C=C(/C=C/Br)CC

16
C6H9Br
H -0.5921 1.9707 -1.2858
H -0.5661 -0.2427 1.9088
H -2.8028 1.5151 -0.8192
H 1.1921 -0.1731 2.0234
C 0.3536 -0.7777 1.6794
H 0.3488 -1.7104 2.2418
C 1.5889 0.7028 -1.1588
C 0.4547 0.2172 -0.6271
C -2.0586 0.7747 -0.5745
H -0.3180 -1.7205 -0.1401
Br -2.8614 -0.7567 0.1743
H 1.4227 -1.5579 -0.0163
C -0.7646 1.0033 -0.8237
C 0.4779 -1.0510 0.1813
H 2.5250 0.1731 -1.0534
H 1.6001 1.6331 -1.7101
SMILES: C=C(/C=C\Br)CC

22
C10H10O2
H 2.4597 -1.9446 -0.3940
H 2.8820 -0.9846 1.8454
C 1.7688 -1.2264 0.0281
C 0.4252 -1.3883 -2.0598
C 1.1154 0.2320 1.8277
C 0.0834 -0.5203 -3.1914
H -2.7925 0.4532 1.1619
O -0.9076 -1.3383 -2.5707
C 2.0055 -0.6884 1.2871
C -2.4281 1.3388 1.6679
C 0.6451 -0.8381 -0.6992
C -0.9805 1.5672 1.7172
H 0.3583 -0.8156 -4.1958
H -0.0229 0.5421 -3.0093
C -0.2488 0.0765 -0.1509
O -1.8106 2.3047 0.8182
H 1.3001 0.6556 2.8063
H -0.5931 2.1546 2.5424
H 0.9468 -2.3141 -2.2769
H -3.0618 1.7488 2.4436
H -1.1247 0.3745 -0.7115
C -0.0198 0.6105 1.1140
SMILES: c1cc([C@@H]2CO2)cc([C@@H]2CO2)c1

22
C10H10O2
C 1.7291 -1.4645 1.4543
H -2.8594 2.2874 -0.3281
H -0.4567 2.4653 -1.4503
H 2.8095 0.9258 0.8681
C -0.1769 -0.5017 0.1520
C -2.1285 0.3708 -1.1150
H 1.8215 2.7319 -0.5019
H -0.7333 -1.4096 0.3500
C -0.7447 0.5222 -0.5991
C -0.0181 1.6874 -0.8415
O -2.5293 1.2600 -2.1577
C 1.7391 -2.8420 0.9511
H -4.1919 1.1227 -0.8409
H 2.5310 -1.1684 2.1215
C 1.2587 1.8284 -0.3148
H -2.4692 -0.6499 -1.2493
C 1.8169 0.8108 0.4521
O 0.8534 -2.4518 2.0002
H 1.2589 -3.0439 0.0014
C -3.1464 1.3997 -0.8783
C 1.1046 -0.3632 0.6800
H 2.5317 -3.5174 1.2463
SMILES: c1cc([C@@H]2CO2)cc([C@H]2CO2)c1